Bonds broken and formed, computed (gas phase, 298.15 K, bond dissociation enthalpies in kJ/mol, ±2 kJ/mol):

O=S(=O)(CBr)NCC(F)(F)F + hydrogen bromide, Br → O=S(=O)(CBr)NCBr + fluoroform, FC(F)F; broken C-C in O=S(=O)(CBr)NCC(F)(F)F 392, Br-H in hydrogen bromide, Br 365; formed C-Br in O=S(=O)(CBr)NCBr 280, C-H in fluoroform, FC(F)F 446; ΔH 757 - 726 = 31 kJ/mol